A relaxed molecule, calculated positions (Å). Atoms in no particular order

28
C10H16O2
H -0.375 0.192 -2.481
C -0.933 -2.150 1.557
H -3.158 -1.683 -0.075
H 0.207 0.778 2.440
C -2.746 -0.768 0.352
H 0.991 -2.608 2.414
H 0.307 2.246 0.537
C 1.158 0.825 -0.926
H 1.911 0.536 -3.460
H -2.036 -0.362 -0.371
C 0.231 1.035 -2.152
C 0.661 1.228 0.414
O -2.259 -0.524 2.671
H -3.537 -0.050 0.539
H -0.709 -2.418 0.524
H 1.387 2.211 -3.708
H 1.515 -0.204 -0.901
C 1.480 1.411 -2.977
H 2.058 2.767 -1.362
C 0.615 0.444 1.491
H -1.348 -3.034 2.049
H 0.108 -1.305 3.240
C 0.347 -1.745 2.268
C -2.009 -1.078 1.624
H 3.248 1.462 -1.546
C 2.197 1.722 -1.646
O 1.104 -0.832 1.483
H -0.413 1.902 -1.998

Bonds of each atom but hydrogen, with their lengths:
C2: H15 1.090, H21 1.094, C23 1.519, C24 1.520
C5: H3 1.091, H10 1.092, H14 1.085, C24 1.502
C8: C11 1.551, C12 1.485, H17 1.089, C26 1.550
C11: H1 1.089, C8 1.551, C18 1.543, H28 1.091
C12: H7 1.085, C8 1.485, C20 1.333
O13: C24 1.211
C18: H9 1.088, C11 1.543, H16 1.088, C26 1.543
C20: H4 1.086, C12 1.333, O27 1.367
C23: C2 1.519, H6 1.087, H22 1.093, O27 1.422
C24: C2 1.520, C5 1.502, O13 1.211
C26: C8 1.550, C18 1.543, H19 1.092, H25 1.087
O27: C20 1.367, C23 1.422

Double bonds: C12=C20, O13=C24

SMILES: CC(=O)CCO/C=C\C1CCC1

Atoms in the order of the SMILES: C5, C24, O13, C2, C23, O27, C20, C12, C8, C26, C18, C11